Enthalpies of homolysis, calculated (gas phase, 298.15 K, from a machine-learned potential, ±0.02 eV)

NNC1CCC2CCC21

{"bond": "C-H", "radicals_formed": "NNC1CCC2CC[C]21 + [H] (hydrogen atom)", "enthalpy_of_homolysis_ev": 4.451}
{"bond": "C-H", "radicals_formed": "NNC1CC[C]2CCC21 + [H] (hydrogen atom)", "enthalpy_of_homolysis_ev": 4.447}
{"bond": "C-H", "radicals_formed": "NNC1[CH]CC2CCC21 + [H] (hydrogen atom)", "enthalpy_of_homolysis_ev": 4.369}
{"bond": "C-H", "radicals_formed": "NNC1CCC2[CH]CC21 + [H] (hydrogen atom)", "enthalpy_of_homolysis_ev": 4.324}
{"bond": "C-H", "radicals_formed": "NNC1CCC2C[CH]C21 + [H] (hydrogen atom)", "enthalpy_of_homolysis_ev": 4.292}
{"bond": "C-H", "radicals_formed": "NNC1C[CH]C2CCC21 + [H] (hydrogen atom)", "enthalpy_of_homolysis_ev": 4.261}
{"bond": "C-H", "radicals_formed": "NN[C]1CCC2CCC12 + [H] (hydrogen atom)", "enthalpy_of_homolysis_ev": 3.967}
{"bond": "N-H", "radicals_formed": "[NH]NC1CCC2CCC21 + [H] (hydrogen atom)", "enthalpy_of_homolysis_ev": 3.574}
{"bond": "N-H", "radicals_formed": "N[N]C1CCC2CCC21 + [H] (hydrogen atom)", "enthalpy_of_homolysis_ev": 3.467}
{"bond": "C-N", "radicals_formed": "[NH]N + [CH]1CCC2CCC12", "enthalpy_of_homolysis_ev": 2.893}
{"bond": "N-N", "radicals_formed": "[NH2] (amino radical) + [NH]C1CCC2CCC12", "enthalpy_of_homolysis_ev": 2.816}

NNC1CCCC(F)C1

{"bond": "C-F", "radicals_formed": "NNC1C[CH]CCC1 + [F] (fluorine atom)", "enthalpy_of_homolysis_ev": 4.994}
{"bond": "C-H", "radicals_formed": "NNC1[CH]C(F)CCC1 + [H] (hydrogen atom)", "enthalpy_of_homolysis_ev": 4.388}
{"bond": "C-H", "radicals_formed": "NNC1[CH]CCC(F)C1 + [H] (hydrogen atom)", "enthalpy_of_homolysis_ev": 4.346}
{"bond": "C-H", "radicals_formed": "NNC1CC[CH]C(F)C1 + [H] (hydrogen atom)", "enthalpy_of_homolysis_ev": 4.346}
{"bond": "C-H", "radicals_formed": "NNC1C[CH]CC(F)C1 + [H] (hydrogen atom)", "enthalpy_of_homolysis_ev": 4.306}
{"bond": "C-H", "radicals_formed": "NNC1CCC[C](F)C1 + [H] (hydrogen atom)", "enthalpy_of_homolysis_ev": 4.271}
{"bond": "C-H", "radicals_formed": "NN[C]1CCCC(F)C1 + [H] (hydrogen atom)", "enthalpy_of_homolysis_ev": 3.979}
{"bond": "N-H", "radicals_formed": "[NH]NC1CCCC(F)C1 + [H] (hydrogen atom)", "enthalpy_of_homolysis_ev": 3.538}
{"bond": "N-H", "radicals_formed": "N[N]C1CCCC(F)C1 + [H] (hydrogen atom)", "enthalpy_of_homolysis_ev": 3.448}
{"bond": "C-N", "radicals_formed": "[NH]N + FC1C[CH]CCC1", "enthalpy_of_homolysis_ev": 2.930}
{"bond": "N-N", "radicals_formed": "[NH2] (amino radical) + [NH]C1CCCC(F)C1", "enthalpy_of_homolysis_ev": 2.815}

NNC1CCCC1

{"bond": "C-H", "radicals_formed": "NNC1[CH]CCC1 + [H] (hydrogen atom)", "enthalpy_of_homolysis_ev": 4.238}
{"bond": "C-H", "radicals_formed": "NNC1C[CH]CC1 + [H] (hydrogen atom)", "enthalpy_of_homolysis_ev": 4.188}
{"bond": "C-H", "radicals_formed": "NN[C]1CCCC1 + [H] (hydrogen atom)", "enthalpy_of_homolysis_ev": 3.947}
{"bond": "N-H", "radicals_formed": "[NH]NC1CCCC1 + [H] (hydrogen atom)", "enthalpy_of_homolysis_ev": 3.530}
{"bond": "N-H", "radicals_formed": "N[N]C1CCCC1 + [H] (hydrogen atom)", "enthalpy_of_homolysis_ev": 3.463}
{"bond": "N-N", "radicals_formed": "[NH2] (amino radical) + [NH]C1CCCC1", "enthalpy_of_homolysis_ev": 2.843}
{"bond": "C-N", "radicals_formed": "[NH]N + [CH]1CCCC1", "enthalpy_of_homolysis_ev": 2.831}

NNC1CCCCC1O

{"bond": "O-H", "radicals_formed": "NNC1CCCCC1[O] + [H] (hydrogen atom)", "enthalpy_of_homolysis_ev": 4.461}
{"bond": "C-H", "radicals_formed": "NNC1CCC[CH]C1O + [H] (hydrogen atom)", "enthalpy_of_homolysis_ev": 4.332}
{"bond": "C-H", "radicals_formed": "NNC1[CH]CCCC1O + [H] (hydrogen atom)", "enthalpy_of_homolysis_ev": 4.316}
{"bond": "C-H", "radicals_formed": "NNC1C[CH]CCC1O + [H] (hydrogen atom)", "enthalpy_of_homolysis_ev": 4.305}
{"bond": "C-H", "radicals_formed": "NNC1CC[CH]CC1O + [H] (hydrogen atom)", "enthalpy_of_homolysis_ev": 4.303}
{"bond": "C-O", "radicals_formed": "NNC1[CH]CCCC1 + [OH] (hydroxyl radical)", "enthalpy_of_homolysis_ev": 4.280}
{"bond": "C-H", "radicals_formed": "NN[C]1CCCCC1O + [H] (hydrogen atom)", "enthalpy_of_homolysis_ev": 4.072}
{"bond": "C-H", "radicals_formed": "NNC1CCCC[C]1O + [H] (hydrogen atom)", "enthalpy_of_homolysis_ev": 4.053}
{"bond": "N-H", "radicals_formed": "[NH]NC1CCCCC1O + [H] (hydrogen atom)", "enthalpy_of_homolysis_ev": 3.585}
{"bond": "N-H", "radicals_formed": "N[N]C1CCCCC1O + [H] (hydrogen atom)", "enthalpy_of_homolysis_ev": 3.474}
{"bond": "C-N", "radicals_formed": "[NH]N + OC1[CH]CCCC1", "enthalpy_of_homolysis_ev": 3.055}
{"bond": "N-N", "radicals_formed": "[NH2] (amino radical) + [NH]C1CCCCC1O", "enthalpy_of_homolysis_ev": 2.807}

NNC1CCCCCN1

{"bond": "C-H", "radicals_formed": "NNC1CC[CH]CCN1 + [H] (hydrogen atom)", "enthalpy_of_homolysis_ev": 4.231}
{"bond": "C-H", "radicals_formed": "NNC1C[CH]CCCN1 + [H] (hydrogen atom)", "enthalpy_of_homolysis_ev": 4.225}
{"bond": "C-H", "radicals_formed": "NNC1[CH]CCCCN1 + [H] (hydrogen atom)", "enthalpy_of_homolysis_ev": 4.204}
{"bond": "C-H", "radicals_formed": "NNC1CCC[CH]CN1 + [H] (hydrogen atom)", "enthalpy_of_homolysis_ev": 4.161}
{"bond": "N-H", "radicals_formed": "NNC1CCCCC[N]1 + [H] (hydrogen atom)", "enthalpy_of_homolysis_ev": 4.041}
{"bond": "C-H", "radicals_formed": "NNC1CCCC[CH]N1 + [H] (hydrogen atom)", "enthalpy_of_homolysis_ev": 3.965}
{"bond": "C-H", "radicals_formed": "NN[C]1CCCCCN1 + [H] (hydrogen atom)", "enthalpy_of_homolysis_ev": 3.892}
{"bond": "N-H", "radicals_formed": "[NH]NC1CCCCCN1 + [H] (hydrogen atom)", "enthalpy_of_homolysis_ev": 3.563}
{"bond": "N-H", "radicals_formed": "N[N]C1CCCCCN1 + [H] (hydrogen atom)", "enthalpy_of_homolysis_ev": 3.554}
{"bond": "N-N", "radicals_formed": "[NH2] (amino radical) + [NH]C1CCCCCN1", "enthalpy_of_homolysis_ev": 2.846}
{"bond": "C-N", "radicals_formed": "[NH]N + [CH]1CCCCCN1", "enthalpy_of_homolysis_ev": 2.682}

NNC1CCCCCO1

{"bond": "C-H", "radicals_formed": "NNC1CCC[CH]CO1 + [H] (hydrogen atom)", "enthalpy_of_homolysis_ev": 4.259}
{"bond": "C-H", "radicals_formed": "NNC1C[CH]CCCO1 + [H] (hydrogen atom)", "enthalpy_of_homolysis_ev": 4.252}
{"bond": "C-H", "radicals_formed": "NNC1CC[CH]CCO1 + [H] (hydrogen atom)", "enthalpy_of_homolysis_ev": 4.238}
{"bond": "C-H", "radicals_formed": "NNC1[CH]CCCCO1 + [H] (hydrogen atom)", "enthalpy_of_homolysis_ev": 4.231}
{"bond": "C-H", "radicals_formed": "NNC1CCCC[CH]O1 + [H] (hydrogen atom)", "enthalpy_of_homolysis_ev": 4.168}
{"bond": "C-H", "radicals_formed": "NN[C]1CCCCCO1 + [H] (hydrogen atom)", "enthalpy_of_homolysis_ev": 4.132}
{"bond": "N-H", "radicals_formed": "[NH]NC1CCCCCO1 + [H] (hydrogen atom)", "enthalpy_of_homolysis_ev": 3.646}
{"bond": "N-H", "radicals_formed": "N[N]C1CCCCCO1 + [H] (hydrogen atom)", "enthalpy_of_homolysis_ev": 3.512}
{"bond": "C-N", "radicals_formed": "[NH]N + [CH]1CCCCCO1", "enthalpy_of_homolysis_ev": 3.020}
{"bond": "N-N", "radicals_formed": "[NH2] (amino radical) + [NH]C1CCCCCO1", "enthalpy_of_homolysis_ev": 2.949}

NNC1CCCCS1

{"bond": "C-H", "radicals_formed": "NNC1C[CH]CCS1 + [H] (hydrogen atom)", "enthalpy_of_homolysis_ev": 4.258}
{"bond": "C-H", "radicals_formed": "NNC1[CH]CCCS1 + [H] (hydrogen atom)", "enthalpy_of_homolysis_ev": 4.245}
{"bond": "C-H", "radicals_formed": "NNC1CC[CH]CS1 + [H] (hydrogen atom)", "enthalpy_of_homolysis_ev": 4.238}
{"bond": "C-H", "radicals_formed": "NNC1CCC[CH]S1 + [H] (hydrogen atom)", "enthalpy_of_homolysis_ev": 4.027}
{"bond": "C-H", "radicals_formed": "NN[C]1CCCCS1 + [H] (hydrogen atom)", "enthalpy_of_homolysis_ev": 3.872}
{"bond": "N-H", "radicals_formed": "[NH]NC1CCCCS1 + [H] (hydrogen atom)", "enthalpy_of_homolysis_ev": 3.538}
{"bond": "N-H", "radicals_formed": "N[N]C1CCCCS1 + [H] (hydrogen atom)", "enthalpy_of_homolysis_ev": 3.334}
{"bond": "N-N", "radicals_formed": "[NH2] (amino radical) + [NH]C1CCCCS1", "enthalpy_of_homolysis_ev": 2.754}
{"bond": "C-N", "radicals_formed": "[NH]N + [CH]1CCCCS1", "enthalpy_of_homolysis_ev": 2.689}